## Reaction energies, computed (gas phase, 298.15 K, from a machine-learned potential, ±4 kJ/mol)

reaction: type | ΔH (kJ/mol)
- CNS(=O)(=O)c1cccc(C(=O)O)c1 + chlorine (ClCl) → CNS(=O)(=O)c1cc(Cl)cc(C(=O)O)c1 + hydrogen chloride (Cl): chlorination of the aromatic ring | -113.4
- CNS(=O)(=O)c1cccc(C(=O)O)c1 + methanol (CO) → CNS(=O)(=O)c1cccc(C(=O)OC)c1 + water (O): esterification with methanol | -22.2